Calculated bond lengths and angles (gas phase, atoms numbered as in the SMILES, hydrogens last):

**C#C[C@H]1CNC[C@H](B(O)O)[C@H](NCc2nc3c(s2)CCCS3)C1**

bond: length (Å)
C1#C2: 1.206
C2-C3: 1.465
C3-C4: 1.536
C4-N5: 1.450
N5-C6: 1.463
C6-C7: 1.534
C7-B8: 1.577
B8-O9: 1.361
B8-O10: 1.374
C7-C11: 1.555
C11-N12: 1.474
N12-C13: 1.459
C13-C14: 1.499
C14:N15: 1.300
N15:C16: 1.377
C16:C17: 1.365
C17:S18: 1.726
C17-C19: 1.497
C19-C20: 1.526
C20-C21: 1.522
C21-S22: 1.811
C11-C23: 1.528
C23-C3: 1.538
S18:C14: 1.728
S22-C16: 1.750

angle: value (degrees)
C1-C2-C3: 178.8
C2-C3-C4: 113.0
C2-C3-C23: 112.9
C4-C3-C23: 112.9
C3-C4-N5: 114.4
C4-N5-C6: 114.8
N5-C6-C7: 110.4
C6-C7-B8: 114.8
C6-C7-C11: 116.1
B8-C7-C11: 109.8
C7-B8-O9: 120.9
C7-B8-O10: 122.2
O9-B8-O10: 116.9
C7-C11-N12: 115.8

**C#C[C@H]1CNC[C@H](B(O)O)[C@@H](NCc2nc3c(s2)CCCS3)C1**

bond: length (Å)
C1#C2: 1.206
C2-C3: 1.465
C3-C4: 1.535
C4-N5: 1.467
N5-C6: 1.469
C6-C7: 1.529
C7-B8: 1.589
B8-O9: 1.366
B8-O10: 1.357
C7-C11: 1.542
C11-N12: 1.468
N12-C13: 1.457
C13-C14: 1.506
C14:N15: 1.302
N15:C16: 1.374
C16:C17: 1.368
C17:S18: 1.722
C17-C19: 1.497
C19-C20: 1.526
C20-C21: 1.522
C21-S22: 1.811
C11-C23: 1.530
C23-C3: 1.555
S18:C14: 1.725
S22-C16: 1.750

angle: value (degrees)
C1-C2-C3: 178.8
C2-C3-C4: 109.0
C2-C3-C23: 109.4
C4-C3-C23: 117.2
C3-C4-N5: 111.7
C4-N5-C6: 114.0
N5-C6-C7: 112.3
C6-C7-B8: 112.8
C6-C7-C11: 113.9
B8-C7-C11: 110.3
C7-B8-O9: 118.1
C7-B8-O10: 122.3
O9-B8-O10: 119.6
C7-C11-N12: 111.3

**C#C[C@H]1CNC[C@@H](B(O)O)[C@@H](NCc2nc3c(s2)CCCS3)C1**

bond: length (Å)
C1#C2: 1.206
C2-C3: 1.465
C3-C4: 1.538
C4-N5: 1.457
N5-C6: 1.460
C6-C7: 1.532
C7-B8: 1.594
B8-O9: 1.371
B8-O10: 1.355
C7-C11: 1.544
C11-N12: 1.471
N12-C13: 1.457
C13-C14: 1.503
C14:N15: 1.306
N15:C16: 1.376
C16:C17: 1.366
C17:S18: 1.723
C17-C19: 1.497
C19-C20: 1.527
C20-C21: 1.522
C21-S22: 1.811
C11-C23: 1.531
C23-C3: 1.547
S18:C14: 1.724
S22-C16: 1.748

angle: value (degrees)
C1-C2-C3: 178.3
C2-C3-C4: 110.2
C2-C3-C23: 108.7
C4-C3-C23: 116.4
C3-C4-N5: 110.5
C4-N5-C6: 116.3
N5-C6-C7: 113.3
C6-C7-B8: 110.7
C6-C7-C11: 114.2
B8-C7-C11: 117.1
C7-B8-O9: 115.4
C7-B8-O10: 128.0
O9-B8-O10: 116.5
C7-C11-N12: 111.9

**C#C[C@H]1CNC[C@@H]([C@@H](N)C#C)C1**

bond: length (Å)
C1#C2: 1.206
C2-C3: 1.462
C3-C4: 1.529
C4-N5: 1.454
N5-C6: 1.456
C6-C7: 1.523
C7-C8: 1.533
C8-N9: 1.465
C8-C10: 1.473
C10#C11: 1.207
C7-C12: 1.526
C12-C3: 1.533

angle: value (degrees)
C1-C2-C3: 178.6
C2-C3-C4: 110.8
C2-C3-C12: 111.2
C4-C3-C12: 109.8
C3-C4-N5: 108.6
C4-N5-C6: 111.9
N5-C6-C7: 109.4
C6-C7-C8: 111.6
C6-C7-C12: 109.7
C8-C7-C12: 110.6
C7-C8-N9: 109.8
C7-C8-C10: 111.4
N9-C8-C10: 112.6
C8-C10-C11: 177.8

**C#C[C@H]1CNC[C@H]2CCC[C@]21C(N)=O**

bond: length (Å)
C1#C2: 1.207
C2-C3: 1.463
C3-C4: 1.544
C4-N5: 1.447
N5-C6: 1.455
C6-C7: 1.528
C7-C8: 1.540
C8-C9: 1.548
C9-C10: 1.533
C10-C11: 1.535
C11-C12: 1.540
C12-N13: 1.362
C12=O14: 1.218
C11-C3: 1.551
C11-C7: 1.542

angle: value (degrees)
C1-C2-C3: 177.0
C2-C3-C4: 108.5
C2-C3-C11: 113.1
C4-C3-C11: 112.2
C3-C4-N5: 114.0
C4-N5-C6: 110.5
N5-C6-C7: 114.7
C6-C7-C8: 110.6
C6-C7-C11: 112.1
C8-C7-C11: 104.1
C7-C8-C9: 106.2
C8-C9-C10: 105.7
C9-C10-C11: 103.1
C10-C11-C12: 110.0

**C#C[C@H]1CNC[C@H]2CCC[C@@]21C(N)=O**

bond: length (Å)
C1#C2: 1.207
C2-C3: 1.462
C3-C4: 1.549
C4-N5: 1.453
N5-C6: 1.468
C6-C7: 1.520
C7-C8: 1.531
C8-C9: 1.553
C9-C10: 1.542
C10-C11: 1.535
C11-C12: 1.540
C12-N13: 1.358
C12=O14: 1.219
C11-C3: 1.540
C11-C7: 1.538

angle: value (degrees)
C1-C2-C3: 178.4
C2-C3-C4: 111.9
C2-C3-C11: 116.7
C4-C3-C11: 108.2
C3-C4-N5: 114.0
C4-N5-C6: 113.6
N5-C6-C7: 111.3
C6-C7-C8: 120.8
C6-C7-C11: 112.6
C8-C7-C11: 104.8
C7-C8-C9: 104.3
C8-C9-C10: 106.2
C9-C10-C11: 103.2
C10-C11-C12: 107.9